Electron affinities of radicals, computed (isolated molecules, 298.15 K, from a machine-learned potential, ±0.6 kcal/mol)

{"radical": "CCCc1cccc([CH]C(=O)O)c1", "anion": "CCCc1cccc([CH-]C(=O)O)c1", "electron_affinity_kcal_per_mol": 47.6}
{"radical": "[CH2]C(=O)Oc1cccc(CCC)c1", "anion": "[CH2-]C(=O)Oc1cccc(CCC)c1", "electron_affinity_kcal_per_mol": 50.3}
{"radical": "[CH2]S(=O)(=O)c1cccc(CCC)c1", "anion": "[CH2-]S(=O)(=O)c1cccc(CCC)c1", "electron_affinity_kcal_per_mol": 54.1}
{"radical": "CCCc1cccc(CC([O])=O)c1", "anion": "CCCc1cccc(CC(=O)[O-])c1", "electron_affinity_kcal_per_mol": 82.2}